Calculated electron affinities of radicals (gas phase, 298.15 K, ±2 kJ/mol):

radical,anion,electron affinity (kJ/mol)
[CH2]C(=O)OC1CC(C(N)=O)CO1,[CH2-]C(=O)OC1CC(C(N)=O)CO1,235
CC(=O)OC1C[C](C(N)=O)CO1,CC(=O)OC1C[C-](C(N)=O)CO1,174
CC(=O)OC1CC(C([NH])=O)CO1,CC(=O)OC1CC(C([NH-])=O)CO1,317
O=C(OC1CCCCC1)c1ccccc1CCCC1=C[N]N=N1,O=C(OC1CCCCC1)c1ccccc1CCCc1c[n-]nn1,326
[O]C(=O)COC(=O)Cc1ccccc1,O=C([O-])COC(=O)Cc1ccccc1,383
O=C(O)[CH]OC(=O)Cc1ccccc1,O=C(O)[CH-]OC(=O)Cc1ccccc1,188
O=C(O)COC(=O)[CH]c1ccccc1,O=C(O)COC(=O)[CH-]c1ccccc1,264